Computed tautomers (gas phase, 298.15 K, machine-learned potential, ±2 kJ/mol)

tautomer A: tautomer B; ΔH (A to B) (kJ/mol); ΔG (A to B) (kJ/mol); B at equilibrium (%)
CN(CC(F)(F)F)C(=O)C=C1C=CNC=C1: CN(CC(F)(F)F)C(=O)Cc1ccncc1; -54; -54; >99
CN(CC(F)(F)F)C(O)=Cc1ccncc1: CN(CC(F)(F)F)C(=O)Cc1ccncc1; -80; -81; >99
COC(=O)C1C=CC(=C2CC2)O1: COC(=O)c1ccc(C2CC2)o1; -122; -121; >99
COC(O)=c1ccc(=C2CC2)o1: COC(=O)c1ccc(C2CC2)o1; -199; -196; >99
N=C(O)c1ccc(C(=N)O)[nH]1: NC(=O)c1ccc(C(N)=O)[nH]1; -104; -108; >99
N=C(O)c1ccc(C(N)=O)[nH]1: NC(=O)c1ccc(C(N)=O)[nH]1; -51; -51; >99
NC(=O)C1=NC(=C(N)O)C=C1: NC(=O)c1ccc(C(N)=O)[nH]1; -79; -77; >99
N=C(O)C1=NC(=C(N)O)C=C1: NC(=O)c1ccc(C(N)=O)[nH]1; -128; -131; >99